Calculated bond strengths (isolated molecules, 298.15 K, ±2 kJ/mol)

**C=CCC1CCC([SiH3])C1=O**

bond	radicals formed	bond dissociation enthalpy (kJ/mol)
C-H	[CH]=CCC1CCC([SiH3])C1=O + hydrogen atom, [H]	464.6
C-H	C=[C]CC1CCC([SiH3])C1=O + hydrogen atom, [H]	451.2
C-C	vinyl radical, [CH]=C + [CH2]C1CCC([SiH3])C1=O	422.1
C-H	C=CCC1[CH]CC([SiH3])C1=O + hydrogen atom, [H]	413.8
C-H	C=CCC1C[CH]C([SiH3])C1=O + hydrogen atom, [H]	404.4
Si-H	C=CCC1CCC([SiH2])C1=O + hydrogen atom, [H]	385.3
C-H	C=CCC1CC[C]([SiH3])C1=O + hydrogen atom, [H]	377.5
C-H	C=CC[C]1CCC([SiH3])C1=O + hydrogen atom, [H]	369.5
C-H	C=C[CH]C1CCC([SiH3])C1=O + hydrogen atom, [H]	360.9
C-Si	C=CCC1CC[CH]C1=O + [SiH3]	327.7
C-C	allyl radical, [CH2]C=C + O=C1[CH]CCC1[SiH3]	282.9

**C=CCC1CCC(c2ccncc2)C1=O**

bond	radicals formed	bond dissociation enthalpy (kJ/mol)
C-H	C=CCC1CCC(c2[c]cncc2)C1=O + hydrogen atom, [H]	469.6
C-H	[CH]=CCC1CCC(c2ccncc2)C1=O + hydrogen atom, [H]	465.1
C-H	C=[C]CC1CCC(c2ccncc2)C1=O + hydrogen atom, [H]	451.7
C-H	C=CCC1CCC(c2c[c]ncc2)C1=O + hydrogen atom, [H]	448.7
C-C	vinyl radical, [CH]=C + [CH2]C1CCC(c2ccncc2)C1=O	422.4
C-H	C=CCC1[CH]CC(c2ccncc2)C1=O + hydrogen atom, [H]	413.6
C-H	C=CCC1C[CH]C(c2ccncc2)C1=O + hydrogen atom, [H]	411.6
C-C	C=CCC1CC[CH]C1=O + [c]1ccncc1	392.2
C-H	C=CC[C]1CCC(c2ccncc2)C1=O + hydrogen atom, [H]	368.2
C-H	C=C[CH]C1CCC(c2ccncc2)C1=O + hydrogen atom, [H]	361.1
C-H	C=CCC1CC[C](c2ccncc2)C1=O + hydrogen atom, [H]	337.5
C-C	allyl radical, [CH2]C=C + O=C1[CH]CCC1c1ccncc1	281.4

**CC#CC1CCC(C#CC)C1=O**

bond	radicals formed	bond dissociation enthalpy (kJ/mol)
C-C	methyl radical, [CH3] + [C]#CC1CCC(C#CC)C1=O	527.2
C-C	[C]#CC + CC#CC1CC[CH]C1=O	477.8
C-H	CC#CC1[CH]CC(C#CC)C1=O + hydrogen atom, [H]	419.1
C-H	[CH2]C#CC1CCC(C#CC)C1=O + hydrogen atom, [H]	381.1
C-H	CC#C[C]1CCC(C#CC)C1=O + hydrogen atom, [H]	335.0

**CC#CC1CCC(C(N)=O)C1=O**

bond	radicals formed	bond dissociation enthalpy (kJ/mol)
C-C	methyl radical, [CH3] + [C]#CC1CCC(C(N)=O)C1=O	528.8
N-H	CC#CC1CCC(C([NH])=O)C1=O + hydrogen atom, [H]	478.0
C-C	[C]#CC + NC(=O)C1CC[CH]C1=O	475.9
C-N	CC#CC1CCC([C]=O)C1=O + amino radical, [NH2]	432.5
C-H	CC#CC1[CH]CC(C(N)=O)C1=O + hydrogen atom, [H]	420.0
C-H	CC#CC1C[CH]C(C(N)=O)C1=O + hydrogen atom, [H]	418.0
C-H	[CH2]C#CC1CCC(C(N)=O)C1=O + hydrogen atom, [H]	381.8
C-H	CC#CC1CC[C](C(N)=O)C1=O + hydrogen atom, [H]	362.8
C-C	CC#CC1CC[CH]C1=O + N[C]=O	339.3
C-H	CC#C[C]1CCC(C(N)=O)C1=O + hydrogen atom, [H]	332.8